Bonds broken and formed, computed (gas phase, 298.15 K, bond dissociation enthalpies in kJ/mol, from a machine-learned potential, ±2 kJ/mol):

CC(N=O)B(O)O + chloromethane, CCl → methane, C + CC(Cl)(N=O)B(O)O
Broken: H-C in CC(N=O)B(O)O 265, C-Cl in chloromethane, CCl 350
Formed: H-C in methane, C 438, C-Cl in CC(Cl)(N=O)B(O)O 198
ΔH = 615 - 636 = -21 kJ/mol

COC(O)CN(C)C + chloromethane, CCl → methanol, CO + COC(Cl)CN(C)C
Broken: O-C in COC(O)CN(C)C 424, C-Cl in chloromethane, CCl 350
Formed: O-C in methanol, CO 384, C-Cl in COC(Cl)CN(C)C 351
ΔH = 774 - 735 = 39 kJ/mol

C#Cc1cccc(NCCc2ccccc2)c1 + hydrogen chloride, Cl → C#Cc1cccc(NCCc2ccccc2Cl)c1 + hydrogen, [H][H]
Broken: C-H in C#Cc1cccc(NCCc2ccccc2)c1 470, Cl-H in hydrogen chloride, Cl 431
Formed: C-Cl in C#Cc1cccc(NCCc2ccccc2Cl)c1 407, H-H in hydrogen, [H][H] 435
ΔH = 901 - 842 = 59 kJ/mol

COC(=O)CC=CC(=O)CCc1ccccc1 + methane, C → COC(=O)CC=CC(C)=O + ethylbenzene, CCc1ccccc1
Broken: C-C in COC(=O)CC=CC(=O)CCc1ccccc1 354, C-H in methane, C 438
Formed: C-C in COC(=O)CC=CC(C)=O 355, C-H in ethylbenzene, CCc1ccccc1 426
ΔH = 792 - 781 = 11 kJ/mol